# Bond dissociation enthalpy by substituent (computed, isolated molecules, 298.15 K, from a machine-learned potential, ±0.5 kcal/mol)

substituent	molecule	product	bond dissociation enthalpy (kcal/mol)
isopropenyl	C=C(C)C(CN)CC(=O)OC	C=C(C)[C](CN)CC(=O)OC + [H]	87.4
formyl	COC(=O)CC(C=O)CN	COC(=O)C[C](C=O)CN + [H]	89.1
dihydroxyboryl	COC(=O)CC(CN)B(O)O	COC(=O)C[C](CN)B(O)O + [H]	92.8
methylthio	COC(=O)CC(CN)SC	COC(=O)C[C](CN)SC + [H]	93.4
hydroxy	COC(=O)CC(O)CN	COC(=O)C[C](O)CN + [H]	94.1
2-hydroxyethyl	COC(=O)CC(CN)CCO	COC(=O)C[C](CN)CCO + [H]	96.1
bromo	COC(=O)CC(Br)CN	COC(=O)C[C](Br)CN + [H]	97.5
H	COC(=O)CCCN	COC(=O)C[CH]CN + [H]	100.4

substituent	molecule	product	bond dissociation enthalpy (kcal/mol)
hydroxymethyl	CCCCCCCCO	CC[CH]CCCCCO + [H]	98.4
methylthio	CCCCCCCSC	CC[CH]CCCCSC + [H]	98.4
ethynyl	C#CCCCCCCC	C#CCCCC[CH]CC + [H]	98.4
benzyl	CCCCCCCCc1ccccc1	CC[CH]CCCCCc1ccccc1 + [H]	98.4
dimethylamino	CCCCCCCN(C)C	CC[CH]CCCCN(C)C + [H]	98.5
cyano	CCCCCCCC#N	CC[CH]CCCCC#N + [H]	98.7
formyl	CCCCCCCC=O	CC[CH]CCCCC=O + [H]	98.7
carboxy	CCCCCCCC(=O)O	CC[CH]CCCCC(=O)O + [H]	98.8
methoxy	CCCCCCCOC	CC[CH]CCCCOC + [H]	99.0
acetamido	CCCCCCCNC(C)=O	CC[CH]CCCCNC(C)=O + [H]	99.0
bromo	CCCCCCCBr	CC[CH]CCCCBr + [H]	99.0
mercapto	CCCCCCCS	CC[CH]CCCCS + [H]	99.2

substituent	molecule	product	bond dissociation enthalpy (kcal/mol)
methyl	Cc1ccc2ccc(O)cc2n1	Cc1c[c]c2ccc(O)cc2n1 + [H]	112.2
cyclopropyl	Oc1ccc2ccc(C3CC3)nc2c1	Oc1ccc2[c]cc(C3CC3)nc2c1 + [H]	112.3
acetyl	CC(=O)c1ccc2ccc(O)cc2n1	CC(=O)c1c[c]c2ccc(O)cc2n1 + [H]	112.4
amino	Nc1ccc2ccc(O)cc2n1	Nc1c[c]c2ccc(O)cc2n1 + [H]	112.5
mercapto	Oc1ccc2ccc(S)nc2c1	Oc1ccc2[c]cc(S)nc2c1 + [H]	112.6
carbamoyl	NC(=O)c1ccc2ccc(O)cc2n1	NC(=O)c1c[c]c2ccc(O)cc2n1 + [H]	112.6
ethynyl	C#Cc1ccc2ccc(O)cc2n1	C#Cc1c[c]c2ccc(O)cc2n1 + [H]	112.7
methoxycarbonyl	COC(=O)c1ccc2ccc(O)cc2n1	COC(=O)c1c[c]c2ccc(O)cc2n1 + [H]	112.7
acetamido	CC(=O)Nc1ccc2ccc(O)cc2n1	CC(=O)Nc1c[c]c2ccc(O)cc2n1 + [H]	112.7
bromo	Oc1ccc2ccc(Br)nc2c1	Oc1ccc2[c]cc(Br)nc2c1 + [H]	112.7
methylsulfonyl	CS(=O)(=O)c1ccc2ccc(O)cc2n1	CS(=O)(=O)c1c[c]c2ccc(O)cc2n1 + [H]	112.8
fluoro	Oc1ccc2ccc(F)nc2c1	Oc1ccc2[c]cc(F)nc2c1 + [H]	113.3